# Enthalpies of isomers, computed (isolated molecules, 298.15 K)

## C13H18N2O2 (±0.012 eV)

isomer                                          ΔH relative to the lowest isomer listed (eV)
CN(C)[C@@H]1CC[C@H](c2ccc([N+](=O)[O-])cc2)C1   0.012
CN(C)[C@@H]1CC[C@@H](c2ccc([N+](=O)[O-])cc2)C1  0.000

## C17H28OS (±0.04 eV)

isomer                                                ΔH relative to the lowest isomer listed (eV)
C#C[C@@]1(CCO)CCCC[C@H]1SCC1CCCCC1                    1.636
C1CC[C@@H]2[C@@H](C1)C[C@H]1CCCS[C@H]1[C@@H]2COC1CC1  0.859
C(=C/[C@@H]1C[C@@H]2CCCC[C@H]2CCS1)/[C@H]1CCCOC1      0.846
CS[C@@]12CCCC[C@@]13CC[C@H]([C@H](C)C=O)C[C@@H]3CC2   0.000